Boat cut from silicon, H36Si24, heated, 1.5 ps at each temperature, computed:

temperature (K),bonds left from before heating,pieces,outcome
300,100%,1,holds its shape
700,100%,1,holds its shape
1100,100%,1,holds its shape
1600,100%,1,holds its shape
2200,100%,1,holds its shape

Relaxed (Å):
Si (-5.25, -0.12, -0.02); Si (-3.93, -1.75, -1.03); Si (-3.60, 1.31, 0.81); Si (-2.71, -2.87, 0.62); Si (-2.56, -0.36, -2.31); Si (-2.83, 0.34, 2.79); Si (-2.24, 0.16, 7.54); Si (-1.50, -1.37, 1.94); Si (-0.76, -1.18, 6.33); Si (-1.77, 1.09, -0.67); Si (-1.40, 1.80, 3.92); Si (-0.51, 1.29, 8.62); Si (-0.15, -0.11, 0.52); Si (0.19, 0.56, 5.08); Si (0.23, -0.57, 9.84); Si (1.19, -1.44, -0.84); Si (0.92, -1.71, 7.92); Si (1.17, 1.54, 6.96); Si (2.61, -2.67, 0.55); Si (2.39, -0.05, -2.27); Si (2.65, -0.22, 7.39); Si (3.90, -1.19, 1.80); Si (3.66, 1.41, -0.97); Si (5.12, 0.18, 0.36); H (-6.10, 0.55, -1.04); H (-6.12, -0.63, 1.06); H (-4.71, -2.73, -1.84); H (-4.04, 2.72, 0.99); H (-1.78, -3.84, -0.01); H (-3.66, -3.63, 1.48); H (-1.48, -1.06, -3.04); H (-3.41, 0.36, -3.30); H (-3.93, -0.13, 3.68); H (-3.10, 0.98, 6.65); H (-3.09, -0.57, 8.51); H (-0.72, -2.09, 2.97); H (-1.31, -2.33, 5.58); H (-1.28, 2.39, -1.20); H (-2.16, 2.68, 4.84); H (-0.72, 2.66, 2.92); H (-0.85, 2.52, 9.37); H (0.71, 0.80, 1.32); H (1.23, 0.09, 4.13); H (1.37, -0.31, 10.75); H (-0.88, -1.20, 10.60); H (0.31, -2.36, -1.60); H (1.25, -3.14, 8.04); H (1.72, 2.90, 6.83); H (3.50, -3.54, -0.26); H (1.79, -3.53, 1.44); H (3.29, -0.83, -3.15); H (1.44, 0.71, -3.12); H (3.56, -0.03, 8.53); H (3.43, -0.57, 6.18); H (3.01, -0.35, 2.63); H (4.81, -1.94, 2.71); H (2.75, 2.19, -0.10); H (4.41, 2.36, -1.83); H (6.01, 1.08, 1.13); H (5.96, -0.67, -0.52)

* * *

Bracelet cut from silver chloride, Ag26Cl26:

Root-mean-square spreads of the atoms along three axes (Å): as cut 7.1 × 6.5 × 1.3, relaxed 4.5 × 3.2 × 1.6

Energy released: 28.0 eV, ±2%